# Computed conformers (gas phase, atoms numbered as in the SMILES, hydrogens last, ±0.4 kJ/mol)

## C=CCC[C@H](F)CN

| conformer | shape | relative energy (kJ/mol) |
| --- | --- | --- |
| 1 | C1-C2-C3-C4 116°; C2-C3-C4-C5 -67°; C3-C4-C5-F6 -60°; C4-C5-C7-N8 -178°; C5-C7-N8-H19 -62° | 0.0 |
| 2 | C1-C2-C3-C4 117°; C2-C3-C4-C5 179°; C3-C4-C5-F6 -60°; C4-C5-C7-N8 -177°; C5-C7-N8-H19 -62° | 0.6 |
| 3 | C1-C2-C3-C4 0°; C2-C3-C4-C5 -179°; C3-C4-C5-F6 -59°; C4-C5-C7-N8 -178°; C5-C7-N8-H19 -179° | 1.4 |
| 4 | C1-C2-C3-C4 -112°; C2-C3-C4-C5 -63°; C3-C4-C5-F6 -57°; C4-C5-C7-N8 -178°; C5-C7-N8-H19 179° | 2.3 |
| 5 | C1-C2-C3-C4 -12°; C2-C3-C4-C5 -72°; C3-C4-C5-F6 -62°; C4-C5-C7-N8 176°; C5-C7-N8-H19 61° | 4.0 |

## CC#C[C@H](CN)C[C@@H]1CO1

| conformer | shape | relative energy (kJ/mol) |
| --- | --- | --- |
| 1 | C3-C4-C5-N6 -178°; C4-C5-N6-H17 -159°; C3-C4-C7-C8 67°; C4-C7-C8-C9 151° | 0.0 |
| 2 | C3-C4-C5-N6 -52°; C4-C5-N6-H17 -66°; C3-C4-C7-C8 59°; C4-C7-C8-C9 156°; hydrogen bond N6-H···O10 2.12 Å | 4.8 |
| 3 | C3-C4-C5-N6 -67°; C4-C5-N6-H17 180°; C3-C4-C7-C8 179°; C4-C7-C8-C9 133° | 4.8 |
| 4 | C3-C4-C5-N6 63°; C4-C5-N6-H17 -180°; C3-C4-C7-C8 63°; C4-C7-C8-C9 153° | 5.3 |
| 5 | C3-C4-C5-N6 57°; C4-C5-N6-H17 64°; C3-C4-C7-C8 -172°; C4-C7-C8-C9 -100° | 8.2 |

## CC#C[C@H](CN)CC=O

| conformer | shape | relative energy (kJ/mol) |
| --- | --- | --- |
| 1 | C3-C4-C5-N6 -61°; C4-C5-N6-H16 -174°; C3-C4-C7-C8 -166°; C4-C7-C8-O9 4° | 0.0 |
| 2 | C3-C4-C5-N6 -63°; C4-C5-N6-H16 -178°; C3-C4-C7-C8 -71°; C4-C7-C8-O9 -9° | 4.8 |
| 3 | C3-C4-C5-N6 57°; C4-C5-N6-H16 63°; C3-C4-C7-C8 -61°; C4-C7-C8-O9 -120° | 5.4 |
| 4 | C3-C4-C5-N6 62°; C4-C5-N6-H16 -63°; C3-C4-C7-C8 -172°; C4-C7-C8-O9 -127° | 7.2 |
| 5 | C3-C4-C5-N6 -64°; C4-C5-N6-H16 51°; C3-C4-C7-C8 -179°; C4-C7-C8-O9 -115° | 7.5 |

## CC#C[C@H](CN)CCN

| conformer | shape | relative energy (kJ/mol) |
| --- | --- | --- |
| 1 | C3-C4-C5-N6 -58°; C4-C5-N6-H16 54°; C3-C4-C7-C8 -55°; C4-C7-C8-N9 -57°; C7-C8-N9-H22 -167° | 0.0 |
| 2 | C3-C4-C5-N6 57°; C4-C5-N6-H16 -56°; C3-C4-C7-C8 -62°; C4-C7-C8-N9 180°; C7-C8-N9-H22 -176° | 0.8 |
| 3 | C3-C4-C5-N6 -67°; C4-C5-N6-H16 63°; C3-C4-C7-C8 179°; C4-C7-C8-N9 55°; C7-C8-N9-H22 65° | 1.2 |
| 4 | C3-C4-C5-N6 -60°; C4-C5-N6-H16 -63°; C3-C4-C7-C8 -64°; C4-C7-C8-N9 -180°; C7-C8-N9-H22 -66° | 2.3 |
| 5 | C3-C4-C5-N6 56°; C4-C5-N6-H16 60°; C3-C4-C7-C8 -69°; C4-C7-C8-N9 77°; C7-C8-N9-H22 -59° | 3.3 |

## CC#C[C@H](CN)C[S@@](C)=O

| conformer | shape | relative energy (kJ/mol) |
| --- | --- | --- |
| 1 | C3-C4-C5-N6 -63°; C4-C5-N6-H17 65°; C3-C4-C7-S8 -66°; C4-C7-S8-C9 -172° | 0.0 |
| 2 | C3-C4-C5-N6 -67°; C4-C5-N6-H17 49°; C3-C4-C7-S8 177°; C4-C7-S8-C9 170° | 1.3 |
| 3 | C3-C4-C5-N6 172°; C4-C5-N6-H17 65°; C3-C4-C7-S8 -69°; C4-C7-S8-C9 -175° | 5.8 |
| 4 | C3-C4-C5-N6 59°; C4-C5-N6-H17 67°; C3-C4-C7-S8 -154°; C4-C7-S8-C9 -174° | 6.2 |
| 5 | C3-C4-C5-N6 58°; C4-C5-N6-H17 62°; C3-C4-C7-S8 -67°; C4-C7-S8-C9 94° | 7.3 |

## CC#C[C@H](CN)Cc1cccs1

| conformer | shape | relative energy (kJ/mol) |
| --- | --- | --- |
| 1 | C3-C4-C5-N6 -63°; C4-C5-N6-H19 -177°; C3-C4-C7-C8 -178°; C4-C7-C8-C9 -101° | 0.0 |
| 2 | C3-C4-C5-N6 60°; C4-C5-N6-H19 -63°; C3-C4-C7-C8 -177°; C4-C7-C8-C9 -111° | 2.8 |
| 3 | C3-C4-C5-N6 58°; C4-C5-N6-H19 -56°; C3-C4-C7-C8 -63°; C4-C7-C8-C9 94° | 3.2 |
| 4 | C3-C4-C5-N6 175°; C4-C5-N6-H19 169°; C3-C4-C7-C8 67°; C4-C7-C8-C9 100° | 3.6 |
| 5 | C3-C4-C5-N6 59°; C4-C5-N6-H19 59°; C3-C4-C7-C8 68°; C4-C7-C8-C9 108° | 3.7 |